# Bonds broken and formed, computed (gas phase, 298.15 K, bond dissociation enthalpies in kcal/mol, ±0.5 kcal/mol)

CC1CC(CO)C(=O)O1 + C → CC1CC(C(C)O)C(=O)O1 + [H][H]; broken C-H in CC1CC(CO)C(=O)O1 94.4, C-H in C 104.7; formed C-C in CC1CC(C(C)O)C(=O)O1 86.6, H-H in [H][H] 104.1; ΔH 199.1 - 190.7 = 8.4 kcal/mol